Bonds broken and formed (calculated, isolated molecules, 298.15 K, bond dissociation enthalpies in kJ/mol, ±2 kJ/mol)

CSCOC(=O)C(O)C(C)C + hydrogen ([H][H]) → dimethyl sulfide (CSC) + CC(C)C(O)C(=O)O
Broken: C-O in CSCOC(=O)C(O)C(C)C 347.3, H-H in hydrogen ([H][H]) 435.4
Formed: C-H in dimethyl sulfide (CSC) 391.1, O-H in CC(C)C(O)C(=O)O 467.3
ΔH = 782.7 - 858.4 = -75.7 kJ/mol